Isomers of C9H12O, calculated (gas phase, 298.15 K, ±0.8 kJ/mol)

isomer	relative enthalpy (kJ/mol)
C#C[C@]1(C=C)C[C@H](CO)C1	0
C#C[C@]1(C=C)C[C@@H](CO)C1	0